Computed positions (Å) and forces (eV/Å, ±0.009), a distorted molecule. Atoms in the order of the SMILES, hydrogens last

# CS(=O)(=O)CC(=O)O/N=C/c1ccco1

Energy above the relaxed shape: 4.923 eV

atom x y z Fx Fy Fz
C1 3.975 1.725 -1.012 -1.481 3.207 -2.004
S2 3.618 0.109 -1.275 -14.607 -0.028 -0.034
O3 4.609 -0.766 -1.377 8.671 -5.037 -1.324
O4 2.430 -0.102 -2.246 3.985 1.825 2.454
C5 2.837 -0.546 0.399 -1.580 3.670 -2.241
C6 1.478 0.276 0.631 1.148 -0.917 -1.113
O7 1.410 1.506 0.786 -0.493 -4.548 -0.302
O8 0.463 -0.785 0.418 1.665 4.047 1.270
N9 -0.807 -0.158 0.617 9.688 9.557 3.857
C10 -1.604 -0.866 0.230 -7.723 -10.941 -3.204
C11 -2.960 -0.805 0.438 -4.969 5.901 1.820
C12 -3.625 0.394 0.936 -2.729 -6.214 -2.883
C13 -5.040 0.125 0.742 0.246 -1.742 0.310
C14 -5.178 -1.197 0.343 3.034 1.207 -0.733
O15 -3.882 -1.698 0.066 -0.560 -0.498 0.382
H16 3.010 2.354 -0.764 1.890 -1.602 -0.369
H17 4.713 1.788 -0.253 0.776 0.322 0.469
H18 4.311 2.038 -2.060 -0.022 -0.011 1.529
H19 2.866 -1.604 0.204 -0.404 -0.133 0.357
H20 3.545 -0.109 1.023 1.275 -0.039 1.761
H21 -1.288 -1.860 0.129 0.491 -1.813 -1.515
H22 -3.347 1.309 1.176 2.089 3.592 1.160
H23 -5.911 0.739 0.911 0.307 0.233 0.214
H24 -5.902 -1.875 -0.036 -0.696 -0.039 0.135

Bond to hydrogen, length, relaxed length, force on H away from its neighbour:
C1–H16 1.178 1.085 -2.481
C1–H17 1.061 1.086 0.895
C1–H18 1.144 1.088 -1.410
C5–H19 1.076 1.087 0.055
C5–H20 1.040 1.086 1.908
C10–H21 1.048 1.086 2.014
C12–H22 0.986 1.075 4.205
C13–H23 1.079 1.075 -0.082
C14–H24 1.062 1.073 0.451